# Calculated reaction enthalpies from bond strengths (isolated molecules, 298.15 K, bond dissociation enthalpies in kcal/mol, ±0.5 kcal/mol)

NC1=CCC1 + CCl -> C + NC1=CC(Cl)C1
Broken: H-C in NC1=CCC1 91.6, C-Cl in CCl 83.6
Formed: H-C in C 104.7, C-Cl in NC1=CC(Cl)C1 79.3
ΔH = 175.2 - 184.0 = -8.8 kcal/mol

CC(C=[N+]=[N-])CC=O + O -> O=CCO + CCC=[N+]=[N-]
Broken: C-C in CC(C=[N+]=[N-])CC=O 56.1, O-H in O 118.6
Formed: C-O in O=CCO 88.3, C-H in CCC=[N+]=[N-] 73.0
ΔH = 174.7 - 161.3 = 13.4 kcal/mol

CN(C)CCCCF + OO -> CN(C)CCC(O)CF + O
Broken: C-H in CN(C)CCCCF 99.8, O-O in OO 50.1
Formed: C-O in CN(C)CCC(O)CF 98.4, H-O in O 118.6
ΔH = 149.9 - 217.0 = -67.1 kcal/mol

CN=C(C)OC(C)=O + Cl -> CN=C(CCl)OC(C)=O + [H][H]
Broken: C-H in CN=C(C)OC(C)=O 95.7, Cl-H in Cl 103.0
Formed: C-Cl in CN=C(CCl)OC(C)=O 75.7, H-H in [H][H] 104.1
ΔH = 198.7 - 179.8 = 18.9 kcal/mol